## Reaction thermochemistry, calculated (isolated molecules, 298.15 K, ±2 to 5 kJ/mol)

reaction                                                                                                                             type                                                 heat of reaction (kJ/mol)  Gibbs energy of reaction (kJ/mol)  log10 K
CSCC=Cc1cccc(C#N)c1 + [H][H] (hydrogen) ⇌ CSCCCc1cccc(C#N)c1                                                                         hydrogenation of the C=C bond                        -109.7                     -71.0                              12.4
CSCC=Cc1cccc(C#N)c1 + Cl (hydrogen chloride) ⇌ CSCC(Cl)Cc1cccc(C#N)c1                                                                addition of hydrogen chloride to the C=C bond        -53.0                      -4.9                               0.8
CSCC=Cc1cccc(C#N)c1 + C (methane) ⇌ CC=Cc1cccc(C#N)c1 + CSC (dimethyl sulfide)                                                       exchange of groups with methane                      16.5                       7.0                                -1.2
CSCC=Cc1cccc(C#N)c1 + O (water) ⇌ CSCC=Cc1cccc(C(N)=O)c1                                                                             addition of water to the C≡N bond                    -73.6                      -25.7                              4.5
CSCC=Cc1cccc(C#N)c1 + C (methane) ⇌ C=CCSC + Cc1cccc(C#N)c1                                                                          exchange of groups with methane                      28.7                       16.1                               -2.8
CSCC=Cc1cccc(C#N)c1 + Br (hydrogen bromide) ⇌ CSCC(Br)Cc1cccc(C#N)c1                                                                 addition of hydrogen bromide to the C=C bond         -61.6                      -13.1                              2.3
CSCC=Cc1cccc(C#N)c1 + O (water) ⇌ CSCC(O)Cc1cccc(C#N)c1                                                                              addition of water to the C=C bond                    -40.0                      9.1                                -1.6
CSCC=Cc1cccc(C#N)c1 + ClCl (chlorine) ⇌ CSCC=Cc1ccc(Cl)c(C#N)c1 + Cl (hydrogen chloride)                                             chlorination of the aromatic ring                    -114.0                     -111.4                             19.5
CCc1ccc2cccc(SC)c2c1 + O[N+](=O)[O-] (nitric acid) ⇌ CCc1ccc2ccc([N+](=O)[O-])c(SC)c2c1 + O (water)                                  nitration of the aromatic ring with nitric acid      -108.8                     -102.7                             18.0
CCc1ccc2cccc(SC)c2c1 + ClCl (chlorine) ⇌ CSc1cccc2ccc(C(C)Cl)cc12 + Cl (hydrogen chloride)                                           chlorination of a saturated carbon                   -127.5                     -123.7                             21.7
CCc1ccc2cccc(SC)c2c1 + ClCl (chlorine) ⇌ CCc1cc(Cl)c2cccc(SC)c2c1 + Cl (hydrogen chloride)                                           chlorination of the aromatic ring                    -122.4                     -120.1                             21.0
CCc1ccc2cccc(SC)c2c1 + ClCl (chlorine) ⇌ CSc1cccc2ccc(CCCl)cc12 + Cl (hydrogen chloride)                                             chlorination of a saturated carbon                   -121.3                     -116.4                             20.4
CCc1ccc2cccc(SC)c2c1 + OO (hydrogen peroxide) ⇌ CCc1ccc2cccc(S(C)=O)c2c1 + O (water)                                                 oxidation of the sulfur atom with hydrogen peroxide  -214.1                     -206.9                             36.3
CCc1ccc2cccc(SC)c2c1 + C (methane) ⇌ CC (ethane) + CSc1cccc2ccc(C)cc12                                                               exchange of groups with methane                      10.8                       6.1                                -1.1
CCc1ccc2cccc(SC)c2c1 + ClCl (chlorine) ⇌ CCc1ccc2c(Cl)ccc(SC)c2c1 + Cl (hydrogen chloride)                                           chlorination of the aromatic ring                    -122.3                     -120.4                             21.1
CCc1ccc2cccc(SC)c2c1 + O[N+](=O)[O-] (nitric acid) ⇌ CCc1ccc2cc([N+](=O)[O-])cc(SC)c2c1 + O (water)                                  nitration of the aromatic ring with nitric acid      -127.8                     -121.7                             21.3
O=C(NCN(c1cccc(O)c1)C1CCSC1F)n1nccn1 + ClCl (chlorine) ⇌ O=C(NCN(c1cccc(O)c1)C1(Cl)CCSC1F)n1nccn1 + Cl (hydrogen chloride)           chlorination of a saturated carbon                   -130.3                     -127.1                             22.3
O=C(NCN(c1cccc(O)c1)C1CCSC1F)n1nccn1 + O (water) ⇌ NCN(c1cccc(O)c1)C1CCSC1F + O=C(O)n1nccn1                                          hydrolysis of the C(=O)-N bond                       57.1                       45.5                               -8.0
O=C(NCN(c1cccc(O)c1)C1CCSC1F)n1nccn1 + ClCl (chlorine) ⇌ O=C(NCN(c1cccc(O)c1)C1C(Cl)CSC1F)n1nccn1 + Cl (hydrogen chloride)           chlorination of a saturated carbon                   -118.3                     -114.5                             20.1
O=C(NCN(c1cccc(O)c1)C1CCSC1F)n1nccn1 + O[N+](=O)[O-] (nitric acid) ⇌ O=C(NCN(c1ccc([N+](=O)[O-])c(O)c1)C1CCSC1F)n1nccn1 + O (water)  nitration of the aromatic ring with nitric acid      -146.6                     -137.9                             24.2
O=C(NCN(c1cccc(O)c1)C1CCSC1F)n1nccn1 + ClCl (chlorine) ⇌ O=C(NCN(c1cc(O)cc(Cl)c1)C1CCSC1F)n1nccn1 + Cl (hydrogen chloride)           chlorination of the aromatic ring                    -108.8                     -107.3                             18.8
O=C(NCN(c1cccc(O)c1)C1CCSC1F)n1nccn1 + OO (hydrogen peroxide) ⇌ O=C(NCN(c1cccc(O)c1)C1CCS(=O)C1F)n1nccn1 + O (water)                 oxidation of the sulfur atom with hydrogen peroxide  -188.0                     -183.0                             32.1
O=C(NCN(c1cccc(O)c1)C1CCSC1F)n1nccn1 + O[N+](=O)[O-] (nitric acid) ⇌ O=C(NCN(c1cccc(O)c1)C1CCSC1F)n1ncc([N+](=O)[O-])n1 + O (water)  nitration of the aromatic ring with nitric acid      -85.2                      -80.9                              14.2
O=C(NCN(c1cccc(O)c1)C1CCSC1F)n1nccn1 + ClCl (chlorine) ⇌ O=C(NCN(c1cccc(O)c1Cl)C1CCSC1F)n1nccn1 + Cl (hydrogen chloride)             chlorination of the aromatic ring                    -104.7                     -103.7                             18.2
CSc1nc(C(F)(F)F)co1 + ClCl (chlorine) ⇌ FC(F)(F)c1coc(SCCl)n1 + Cl (hydrogen chloride)                                               chlorination of a saturated carbon                   -101.2                     -97.6                              17.1
CSc1nc(C(F)(F)F)co1 + O[N+](=O)[O-] (nitric acid) ⇌ CSc1nc(C(F)(F)F)c([N+](=O)[O-])o1 + O (water)                                    nitration of the aromatic ring with nitric acid      -70.7                      -64.3                              11.3
CSc1nc(C(F)(F)F)co1 + ClCl (chlorine) ⇌ CSc1nc(C(F)(F)F)c(Cl)o1 + Cl (hydrogen chloride)                                             chlorination of the aromatic ring                    -93.7                      -91.7                              16.1
CSc1nc(C(F)(F)F)co1 + C (methane) ⇌ CSc1nc(C)co1 + FC(F)F (fluoroform)                                                               exchange of groups with methane                      7.1                        -0.8                               0.1
CSc1nc(C(F)(F)F)co1 + OO (hydrogen peroxide) ⇌ CS(=O)c1nc(C(F)(F)F)co1 + O (water)                                                   oxidation of the sulfur atom with hydrogen peroxide  -175.9                     -170.2                             29.8
N#CC(O)C=CC(=O)O + Br (hydrogen bromide) ⇌ N#CC(O)C(Br)CC(=O)O                                                                       addition of hydrogen bromide to the C=C bond         -76.0                      -32.8                              5.7
N#CC(O)C=CC(=O)O + ClCl (chlorine) ⇌ N#CC(O)(Cl)C=CC(=O)O + Cl (hydrogen chloride)                                                   chlorination of a saturated carbon                   -114.5                     -114.9                             20.1
N#CC(O)C=CC(=O)O + C=CC=C (1,3-butadiene) ⇌ N#CC(O)C1CC=CCC1C(=O)O                                                                   Diels-Alder reaction with 1,3-butadiene              -179.0                     -115.2                             20.2
N#CC(O)C=CC(=O)O + C (methane) ⇌ CC=CC(O)C#N + O=CO (formic acid)                                                                    exchange of groups with methane                      29.5                       17.5                               -3.1
N#CC(O)C=CC(=O)O + CO (methanol) ⇌ COC(=O)C=CC(O)C#N + O (water)                                                                     esterification with methanol                         -23.2                      -21.6                              3.8
N#CC(O)C=CC(=O)O + Br (hydrogen bromide) ⇌ N#CC(O)CC(Br)C(=O)O                                                                       addition of hydrogen bromide to the C=C bond         -63.2                      -21.4                              3.8
N#CC(O)C=CC(=O)O + Cl (hydrogen chloride) ⇌ N#CC(O)C(Cl)CC(=O)O                                                                      addition of hydrogen chloride to the C=C bond        -63.3                      -20.8                              3.6
N#CC(O)C=CC(=O)O + CN (methylamine) ⇌ CNC(=O)C=CC(O)C#N + O (water)                                                                  condensation of the acid with methylamine            -29.9                      -32.2                              5.6
Cc1ccc2c(C(C)C)c[nH]c2c1 + ClCl (chlorine) ⇌ Cc1ccc2c(C(C)C)c[nH]c2c1Cl + Cl (hydrogen chloride)                                     chlorination of the aromatic ring                    -131.2                     -127.3                             22.3
Cc1ccc2c(C(C)C)c[nH]c2c1 + O[N+](=O)[O-] (nitric acid) ⇌ Cc1ccc2c(C(C)C)c([N+](=O)[O-])[nH]c2c1 + O (water)                          nitration of the aromatic ring with nitric acid      -127.9                     -121.3                             21.2
Cc1ccc2c(C(C)C)c[nH]c2c1 + C (methane) ⇌ CCC (propane) + Cc1ccc2c(C)c[nH]c2c1                                                        exchange of groups with methane                      15.1                       6.1                                -1.1
Cc1ccc2c(C(C)C)c[nH]c2c1 + ClCl (chlorine) ⇌ Cc1ccc2c(C(C)(C)Cl)c[nH]c2c1 + Cl (hydrogen chloride)                                   chlorination of a saturated carbon                   -137.7                     -132.9                             23.3
Cc1ccc2c(C(C)C)c[nH]c2c1 + C (methane) ⇌ CC (ethane) + CCc1c[nH]c2cc(C)ccc12                                                         exchange of groups with methane                      15.5                       10.4                               -1.8
Cc1ccc2c(C(C)C)c[nH]c2c1 + ClCl (chlorine) ⇌ Cc1ccc2c(C(C)CCl)c[nH]c2c1 + Cl (hydrogen chloride)                                     chlorination of a saturated carbon                   -126.1                     -123.3                             21.6
Cc1ccc2c(C(C)C)c[nH]c2c1 + O[N+](=O)[O-] (nitric acid) ⇌ Cc1cc([N+](=O)[O-])c2c(C(C)C)c[nH]c2c1 + O (water)                          nitration of the aromatic ring with nitric acid      -117.8                     -109.9                             19.3
Cc1ccc2c(C(C)C)c[nH]c2c1 + ClCl (chlorine) ⇌ Cc1cc(Cl)c2c(C(C)C)c[nH]c2c1 + Cl (hydrogen chloride)                                   chlorination of the aromatic ring                    -125.1                     -120.9                             21.2
N#CC1CCCC1 (cyanocyclopentane) + C (methane) ⇌ C#N (hydrogen cyanide) + CC1CCCC1 (methylcyclopentane)                                exchange of groups with methane                      42.0                       40.4                               -7.1
N#CC1CCCC1 (cyanocyclopentane) + ClCl (chlorine) ⇌ N#CC1CCC(Cl)C1 + Cl (hydrogen chloride)                                           chlorination of a saturated carbon                   -130.8                     -126.7                             22.2
N#CC1CCCC1 (cyanocyclopentane) + ClCl (chlorine) ⇌ N#CC1CCCC1Cl + Cl (hydrogen chloride)                                             chlorination of a saturated carbon                   -126.6                     -123.4                             21.6
N#CC1CCCC1 (cyanocyclopentane) + O (water) ⇌ NC(=O)C1CCCC1 (carbamoylcyclopentane)                                                   addition of water to the C≡N bond                    -70.0                      -23.9                              4.2
C[Si](C)(C)CC(=O)OC(F)(F)F + C (methane) ⇌ CC(=O)OC(F)(F)F + C[Si](C)(C)C                                                            exchange of groups with methane                      17.8                       10.2                               -1.8
C[Si](C)(C)CC(=O)OC(F)(F)F + ClCl (chlorine) ⇌ C[Si](C)(CCl)CC(=O)OC(F)(F)F + Cl (hydrogen chloride)                                 chlorination of a saturated carbon                   -103.7                     -101.3                             17.7
C[Si](C)(C)CC(=O)OC(F)(F)F + O (water) ⇌ C[Si](C)(C)CC(=O)O + OC(F)(F)F                                                              hydrolysis of the C(=O)-O bond                       -23.6                      -32.9                              5.8
C[Si](C)(C)CC(=O)OC(F)(F)F + ClCl (chlorine) ⇌ C[Si](C)(C)C(Cl)C(=O)OC(F)(F)F + Cl (hydrogen chloride)                               chlorination of a saturated carbon                   -96.3                      -93.4                              16.4
C[Si](C)(C)CC(=O)OC(F)(F)F + C (methane) ⇌ CC[Si](C)(C)C + O=COC(F)(F)F                                                              exchange of groups with methane                      66.7                       54.1                               -9.5